Calculated geometry and vibrations (gas phase, Å, at the energy minimum):

**CC(=O)c1ccnc([Si](C)(C)C)n1, C9H14N2OSi**

Vibrational wavenumbers, cm⁻¹: 13, 42, 80, 88, 133, 143, 147, 159, 160, 168, 185, 189, 210, 238, 293, 356, 377, 404, 468, 497, 601, 636, 642, 681, 702, 709, 710, 767, 773, 813, 820, 867, 871, 878, 882, 970, 1004, 1015, 1045, 1092, 1139, 1178, 1240, 1286, 1288, 1295, 1321, 1367, 1402, 1451, 1454, 1456, 1461, 1466, 1467, 1468, 1472, 1478, 1594, 1605, 1761, 3030, 3030, 3032, 3057, 3112, 3112, 3115, 3121, 3121, 3122, 3128, 3172, 3176, 3226
Zero-point energy: 134.4 kcal/mol
Entropy at 298.15 K (vibrations below 60 cm^-1 counted as 60): 523.6 J/(mol K)
Rotational constants (GHz): 1.234, 0.426, 0.353

27
C9H14N2OSi
C -3.2044 -1.6676 0.7699
C -3.3744 -0.2077 0.4736
O -4.4500 0.3515 0.4923
C -2.1349 0.5830 0.1386
C -2.2305 1.9360 -0.1531
C -1.0426 2.5870 -0.4487
N 0.1338 1.9584 -0.4558
C 0.1317 0.6441 -0.1614
Si 1.8231 -0.2135 -0.1809
C 1.5806 -2.0049 0.2603
C 2.8994 0.6580 1.0661
C 2.5243 -0.0205 -1.8967
N -0.9687 -0.0681 0.1371
H -4.1744 -2.0992 0.9934
H -2.7460 -2.1679 -0.0817
H -2.5209 -1.7991 1.6073
H -3.1873 2.4346 -0.1444
H -1.0275 3.6428 -0.6873
H 1.1306 -2.1044 1.2482
H 0.9209 -2.4971 -0.4543
H 2.5345 -2.5346 0.2652
H 3.9074 0.2406 1.0700
H 2.4927 0.5636 2.0737
H 2.9702 1.7193 0.8276
H 1.8953 -0.5142 -2.6381
H 3.5230 -0.4553 -1.9602
H 2.5942 1.0350 -2.1606

**CC(=O)c1nccc(C(=O)O)n1, C7H6N2O3**

Vibrational wavenumbers, cm⁻¹: 33, 77, 130, 145, 147, 164, 250, 327, 388, 405, 464, 484, 544, 603, 619, 659, 740, 746, 774, 818, 869, 896, 990, 1014, 1018, 1047, 1104, 1150, 1190, 1221, 1296, 1314, 1395, 1416, 1430, 1467, 1476, 1482, 1606, 1628, 1778, 1840, 3059, 3130, 3174, 3192, 3236, 3615
Zero-point energy: 80.8 kcal/mol
Entropy at 298.15 K (vibrations below 60 cm^-1 counted as 60): 424.3 J/(mol K)
Rotational constants (GHz): 1.886, 0.636, 0.477

18
C7H6N2O3
C 3.1761 -0.1921 -0.0696
C 1.9512 0.0905 0.7488
O 1.9858 0.3955 1.9166
C 0.6122 -0.0223 0.0440
N 0.6255 -0.3710 -1.2412
C -0.5617 -0.4696 -1.8479
C -1.7542 -0.2243 -1.1865
C -1.6447 0.1321 0.1493
C -2.8651 0.4270 0.9840
O -3.9766 0.3707 0.5359
O -2.5897 0.7503 2.2438
N -0.4752 0.2356 0.7717
H 3.1290 -1.2000 -0.4785
H 3.2226 0.4856 -0.9205
H 4.0515 -0.0754 0.5601
H -0.5459 -0.7543 -2.8911
H -2.7197 -0.3000 -1.6614
H -1.6211 0.7216 2.3426

**CC(=O)c1nccc(O)n1, C6H6N2O2**

Vibrational wavenumbers, cm⁻¹: 30, 140, 145, 185, 214, 338, 409, 423, 504, 517, 571, 571, 612, 703, 742, 798, 857, 926, 1003, 1004, 1006, 1046, 1107, 1162, 1213, 1280, 1327, 1381, 1399, 1446, 1468, 1475, 1500, 1627, 1644, 1777, 3060, 3132, 3172, 3191, 3235, 3770
Zero-point energy: 74.5 kcal/mol
Entropy at 298.15 K (vibrations below 60 cm^-1 counted as 60): 384.4 J/(mol K)
Rotational constants (GHz): 2.733, 1.018, 0.745

16
C6H6N2O2
C 2.3115 -0.8871 1.3356
C 1.2379 -1.3340 0.3855
O 1.1912 -2.4476 -0.0799
C 0.1817 -0.3108 0.0137
N 0.2971 0.8932 0.5584
C -0.6493 1.7826 0.2132
C -1.6789 1.4814 -0.6486
C -1.6849 0.1774 -1.1520
O -2.6551 -0.1887 -1.9959
N -0.7711 -0.7178 -0.8321
H 2.8568 -0.0451 0.9125
H 1.8685 -0.5337 2.2648
H 2.9808 -1.7205 1.5215
H -0.5640 2.7670 0.6528
H -2.4381 2.1947 -0.9257
H -2.4842 -1.1109 -2.2239